A distorted molecule, computed positions (Å) and forces (kJ/mol/Å, ±0.9). Atoms in the order of the SMILES, hydrogens last

**C[Si](C)(C)[C@](N)(C#N)CC(F)(F)F**

Energy above the relaxed shape: 853.9 kJ/mol

26
positions, forces
C 1.974 -0.915 -1.372 -1147.2 77.6 -1127.2
Si 0.375 0.451 -1.089 432.5 15.1 278.6
C 1.315 2.176 -0.822 123.6 215.4 -158.3
C -1.017 0.392 -2.304 331.5 1310.5 343.6
C -0.247 0.066 0.831 -76.1 -276.9 -315.9
N -1.198 1.138 1.182 338.8 179.6 143.1
C 0.907 -0.187 1.648 478.8 106.3 277.7
N 1.958 -0.164 2.260 -433.5 -31.0 -249.4
C -1.048 -1.369 0.585 634.4 103.2 577.1
C -1.671 -1.816 1.974 1511.3 1375.6 328.3
F -0.493 -2.249 2.860 -256.2 -6.7 -184.8
F -2.315 -2.642 1.651 -1230.6 -1374.2 -151.9
F -2.075 -0.750 2.799 -117.6 -213.7 -122.8
H 1.223 -1.771 -1.652 214.5 65.7 113.5
H 2.547 -0.861 -0.691 718.7 -14.0 883.1
H 2.359 -0.594 -2.385 -1.2 -32.6 118.4
H 0.675 3.120 -0.558 62.1 -156.6 -111.8
H 2.174 2.413 -0.089 -119.9 -154.2 -58.8
H 1.964 2.380 -1.872 -200.8 -22.1 230.4
H -1.250 -0.467 -2.320 -394.8 -1078.3 -109.9
H -1.621 1.175 -1.678 -2.6 -182.1 -109.7
H -0.693 1.001 -3.110 5.8 -33.7 -133.1
H -1.357 1.037 2.205 -30.8 11.4 -87.4
H -0.429 1.944 1.212 -241.8 -126.6 -21.9
H -1.750 -0.972 0.054 -446.7 95.6 -366.3
H -0.330 -2.215 0.261 -152.1 146.8 15.3